**Computed conformers of Cc1ccc(COC(=S)CCO)cc1 (isolated molecules, atoms numbered as in the SMILES, hydrogens last, from a machine-learned potential, ±0.004 eV)**

| conformer | shape | ΔE (eV) |
| --- | --- | --- |
| 1 | C4-C5-C6-O7 50°; C5-C6-O7-C8 78°; C6-O7-C8-S9 7°; O7-C8-C10-C11 105°; C8-C10-C11-O12 -62° | 0.000 |
| 2 | C4-C5-C6-O7 68°; C5-C6-O7-C8 178°; C6-O7-C8-S9 0°; O7-C8-C10-C11 54°; C8-C10-C11-O12 -76° | 0.020 |
| 3 | C4-C5-C6-O7 104°; C5-C6-O7-C8 172°; C6-O7-C8-S9 4°; O7-C8-C10-C11 94°; C8-C10-C11-O12 -55° | 0.059 |
| 4 | C4-C5-C6-O7 -121°; C5-C6-O7-C8 -175°; C6-O7-C8-S9 -3°; O7-C8-C10-C11 -114°; C8-C10-C11-O12 63° | 0.062 |
| 5 | C4-C5-C6-O7 73°; C5-C6-O7-C8 179°; C6-O7-C8-S9 -1°; O7-C8-C10-C11 82°; C8-C10-C11-O12 179° | 0.087 |